# Geometry (calculated, gas phase, Å, at the energy minimum)

22
C7H12O3
H 2.204 -2.436 -0.227
C 1.279 -0.567 0.189
H -0.833 -0.468 2.930
O -0.405 0.270 -2.123
H -2.084 -0.946 0.826
H -0.691 2.795 -2.512
C 1.779 -1.599 -0.783
O -1.359 0.677 -0.125
H 0.101 -2.013 1.219
H -1.886 2.913 -1.188
C -0.912 2.533 -1.484
C 0.059 -0.937 1.025
H -0.041 0.903 2.138
C 0.026 -0.163 2.334
C -1.217 -0.708 0.214
H 0.956 -1.979 -1.386
H 0.931 -0.341 2.912
H -0.163 2.973 -0.826
C -0.855 1.047 -1.321
H -1.233 -1.305 -0.695
H 2.536 -1.164 -1.428
O 1.809 0.516 0.314

Structure: CC(=O)OC[C@H](C)C(C)=O